Bond lengths and angles (calculated, gas phase, atoms numbered as in the SMILES, hydrogens last)

OCc1cc2ccc(O)cc2o1

bond	length (Å)
O1-C2	1.419
C2-C3	1.483
C3:C4	1.351
C4:C5	1.441
C5:C6	1.395
C6:C7	1.386
C7:C8	1.402
C8-O9	1.365
C8:C10	1.388
C10:C11	1.383
C11:O12	1.362
O12:C3	1.380
C11:C5	1.397

angle	value (degrees)
O1-C2-C3	112.7
C2-C3-C4	133.6
C2-C3-O12	114.8
C4-C3-O12	111.6
C3-C4-C5	106.3
C4-C5-C6	136.1
C4-C5-C11	105.4
C6-C5-C11	118.5
C5-C6-C7	118.7
C6-C7-C8	121.0
C7-C8-O9	121.5
C7-C8-C10	121.6
O9-C8-C10	116.9
C8-C10-C11	115.9

O=C(CCF)SCCc1ccccc1

bond	length (Å)
O1=C2	1.208
C2-C3	1.515
C3-C4	1.509
C4-F5	1.387
C2-S6	1.763
S6-C7	1.804
C7-C8	1.527
C8-C9	1.504
C9:C10	1.394
C10:C11	1.391
C11:C12	1.390
C12:C13	1.391
C13:C14	1.390
C14:C9	1.395

angle	value (degrees)
O1-C2-C3	122.6
O1-C2-S6	123.7
C3-C2-S6	113.7
C2-C3-C4	111.0
C3-C4-F5	109.1
C2-S6-C7	99.1
S6-C7-C8	112.8
C7-C8-C9	110.4
C8-C9-C10	121.0
C8-C9-C14	120.2
C10-C9-C14	118.8
C9-C10-C11	120.7
C10-C11-C12	120.0
C11-C12-C13	119.7